Computed positions (Å), relaxed molecules. Atoms in the order of the SMILES, hydrogens last

N#CC[C@H]1CCC=C[C@@H]1O:

Bonds of each atom but hydrogen, with their lengths:
N1: C2 1.156
C2: N1 1.156, C3 1.462
C3: C2 1.462, C4 1.529, H11 1.091, H12 1.089
C4: C3 1.529, C5 1.523, C9 1.525, H13 1.095
C5: C4 1.523, C6 1.524, H14 1.095, H15 1.090
C6: C5 1.524, C7 1.500, H16 1.094, H17 1.091
C7: C6 1.500, C8 1.335, H18 1.083
C8: C7 1.335, C9 1.502, H19 1.083
C9: C4 1.525, C8 1.502, O10 1.425, H20 1.094
O10: C9 1.425, H21 0.961

atom x y z
N1 -1.962 -2.158 -2.688
C2 -1.936 -1.567 -1.695
C3 -1.853 -0.811 -0.446
C4 -0.411 -0.427 -0.112
C5 0.195 0.529 -1.131
C6 1.674 0.752 -0.841
C7 1.917 1.004 0.618
C8 1.000 0.778 1.562
C9 -0.355 0.196 1.279
O10 -0.727 -0.742 2.285
H11 -2.465 0.087 -0.547
H12 -2.275 -1.410 0.359
H13 0.193 -1.340 -0.087
H14 -0.335 1.485 -1.075
H15 0.057 0.142 -2.141
H16 2.254 -0.120 -1.157
H17 2.054 1.592 -1.424
H18 2.885 1.395 0.907
H19 1.211 1.002 2.600
H20 -1.116 0.979 1.350
H21 -0.003 -1.366 2.382

CCBCS:

Bonds of each atom but hydrogen, with their lengths:
C1: C2 1.527, H6 1.091, H7 1.093, H8 1.089
C2: C1 1.527, B3 1.575, H9 1.098, H10 1.091
B3: C2 1.575, C4 1.556, H11 1.196
C4: B3 1.556, S5 1.853, H12 1.084, H13 1.083
S5: C4 1.853, H14 1.335

atom x y z
C1 -1.681 -0.505 0.059
C2 -0.332 -1.188 -0.152
B3 0.956 -0.297 0.018
C4 0.928 1.108 0.687
S5 0.799 1.644 -1.082
H6 -1.759 -0.073 1.058
H7 -1.832 0.303 -0.661
H8 -2.510 -1.201 -0.057
H9 -0.220 -2.002 0.576
H10 -0.312 -1.684 -1.124
H11 2.030 -0.729 -0.282
H12 0.017 1.448 1.167
H13 1.808 1.547 1.140
H14 2.108 1.630 -1.345

C=C/C=C/C(=O)Cc1ccc(C#N)cc1:

Bonds of each atom but hydrogen, with their lengths:
C1: C2 1.339, H16 1.081, H17 1.080
C2: C1 1.339, C3 1.450, H18 1.083
C3: C2 1.450, C4 1.345, H19 1.084
C4: C3 1.345, C5 1.470, H20 1.084
C5: C4 1.470, O6 1.219, C7 1.521
O6: C5 1.219
C7: C5 1.521, C8 1.510, H21 1.089, H22 1.088
C8: C7 1.510, C9 1.397, C15 1.393
C9: C8 1.397, C10 1.385, H23 1.083
C10: C9 1.385, C11 1.397, H24 1.079
C11: C10 1.397, C12 1.435, C14 1.395
C12: C11 1.435, N13 1.158
N13: C12 1.158
C14: C11 1.395, C15 1.387, H25 1.080
C15: C8 1.393, C14 1.387, H26 1.082

C3=C4 E: C2 and C5 on opposite sides

atom x y z
C1 -1.101 -2.911 2.669
C2 -1.804 -2.502 1.605
C3 -1.184 -1.908 0.437
C4 -1.878 -1.470 -0.629
C5 -1.281 -0.842 -1.817
O6 -1.995 -0.423 -2.712
C7 0.228 -0.675 -1.908
C8 0.689 0.516 -1.102
C9 0.089 1.763 -1.293
C10 0.501 2.866 -0.563
C11 1.528 2.732 0.374
C12 1.957 3.869 1.137
N13 2.304 4.785 1.754
C14 2.138 1.493 0.571
C15 1.715 0.397 -0.167
H16 -0.025 -2.812 2.697
H17 -1.586 -3.346 3.530
H18 -2.882 -2.603 1.593
H19 -0.104 -1.814 0.458
H20 -2.959 -1.545 -0.653
H21 0.741 -1.574 -1.570
H22 0.457 -0.524 -2.961
H23 -0.709 1.864 -2.018
H24 0.035 3.828 -0.711
H25 2.935 1.396 1.294
H26 2.191 -0.563 -0.015

CP(C)C[C@H](CN)CCl:

Bonds of each atom but hydrogen, with their lengths:
C1: P2 1.837, H10 1.089, H11 1.092, H12 1.091
P2: C1 1.837, C3 1.835, C4 1.845
C3: P2 1.835, H13 1.092, H14 1.090, H15 1.089
C4: P2 1.845, C5 1.527, H16 1.095, H17 1.093
C5: C4 1.527, C6 1.527, C8 1.520, H18 1.097
C6: C5 1.527, N7 1.461, H19 1.094, H20 1.091
N7: C6 1.461, H21 1.013, H22 1.010
C8: C5 1.520, Cl9 1.797, H23 1.085, H24 1.086
Cl9: C8 1.797

C5 [C@H]: H18, C6, C8 anticlockwise seen from C4

atom x y z
C1 2.274 1.041 -0.999
P2 1.568 0.950 0.694
C3 1.388 2.746 1.027
C4 -0.189 0.580 0.269
C5 -0.443 -0.874 -0.122
C6 -1.834 -1.020 -0.734
N7 -2.134 -2.415 -1.050
C8 -0.219 -1.838 1.031
Cl9 -1.440 -1.633 2.334
H10 3.292 1.425 -0.945
H11 1.684 1.689 -1.650
H12 2.321 0.044 -1.440
H13 0.864 3.255 0.215
H14 2.374 3.194 1.146
H15 0.836 2.893 1.954
H16 -0.506 1.241 -0.544
H17 -0.799 0.828 1.142
H18 0.279 -1.184 -0.887
H19 -2.563 -0.564 -0.058
H20 -1.853 -0.449 -1.663
H21 -2.442 -2.899 -0.215
H22 -2.902 -2.465 -1.704
H23 -0.302 -2.867 0.697
H24 0.749 -1.679 1.498

NC(=O)/C=C/C=N/[SiH3]:

Bonds of each atom but hydrogen, with their lengths:
N1: C2 1.361, H9 1.001, H10 1.004
C2: N1 1.361, O3 1.215, C4 1.488
O3: C2 1.215
C4: C2 1.488, C5 1.338, H11 1.085
C5: C4 1.338, C6 1.460, H12 1.083
C6: C5 1.460, N7 1.273, H13 1.101
N7: C6 1.273, Si8 1.739
Si8: N7 1.739, H14 1.472, H15 1.483, H16 1.472

C4=C5 E: C2 and C6 on opposite sides
C6=N7 E: C5 and Si8 on opposite sides

atom x y z
N1 -3.372 1.472 0.736
C2 -2.076 1.363 1.137
O3 -1.654 1.899 2.143
C4 -1.226 0.521 0.252
C5 0.071 0.336 0.523
C6 0.922 -0.491 -0.328
N7 2.153 -0.684 -0.068
Si8 3.173 -1.675 -1.068
H9 -3.685 1.108 -0.142
H10 -3.978 2.080 1.257
H11 -1.675 0.056 -0.619
H12 0.515 0.799 1.395
H13 0.420 -0.936 -1.201
H14 3.699 -2.773 -0.241
H15 2.427 -2.233 -2.222
H16 4.287 -0.844 -1.554

COC(=O)/C=C/[C@H](C=O)[C@@H]1CO1:

Bonds of each atom but hydrogen, with their lengths:
C1: O2 1.432, H13 1.086, H14 1.084, H15 1.087
O2: C1 1.432, C3 1.343
C3: O2 1.343, O4 1.206, C5 1.479
O4: C3 1.206
C5: C3 1.479, C6 1.333, H16 1.081
C6: C5 1.333, C7 1.494, H17 1.083
C7: C6 1.494, C8 1.517, C10 1.515, H18 1.093
C8: C7 1.517, O9 1.205, H19 1.104
O9: C8 1.205
C10: C7 1.515, C11 1.458, O12 1.426, H20 1.086
C11: C10 1.458, O12 1.433, H21 1.081, H22 1.083
O12: C10 1.426, C11 1.433

C7 [C@H]: H18, C8, C10 anticlockwise seen from C6
C5=C6 E: C3 and C7 on opposite sides

atom x y z
C1 4.283 -0.013 -1.086
O2 3.127 0.275 -0.291
C3 2.025 -0.400 -0.658
O4 1.995 -1.179 -1.578
C5 0.881 -0.048 0.211
C6 -0.306 -0.626 0.028
C7 -1.516 -0.296 0.839
C8 -2.197 -1.534 1.392
O9 -1.830 -2.662 1.178
C10 -2.531 0.466 0.011
C11 -2.601 1.921 0.063
O12 -3.563 1.113 0.752
H13 4.096 0.237 -2.126
H14 5.078 0.600 -0.678
H15 4.535 -1.068 -1.016
H16 1.057 0.681 0.990
H17 -0.409 -1.364 -0.758
H18 -1.256 0.338 1.691
H19 -3.091 -1.329 2.006
H20 -2.875 -0.037 -0.888
H21 -2.991 2.470 -0.783
H22 -1.911 2.454 0.705

C=C[C@H](O)O/C=C/F:

Bonds of each atom but hydrogen, with their lengths:
C1: C2 1.330, H9 1.081, H10 1.080
C2: C1 1.330, C3 1.500, H11 1.081
C3: C2 1.500, O4 1.394, O5 1.415, H12 1.094
O4: C3 1.394, H13 0.963
O5: C3 1.415, C6 1.364
C6: O5 1.364, C7 1.329, H14 1.080
C7: C6 1.329, F8 1.348, H15 1.076
F8: C7 1.348

C3 [C@H]: H12, O4, O5 anticlockwise seen from C2
C6=C7 E: O5 and F8 on opposite sides

atom x y z
C1 -1.356 2.069 -1.205
C2 -0.998 1.443 -0.087
C3 0.030 0.351 -0.041
O4 0.308 -0.209 -1.287
O5 -0.467 -0.601 0.880
C6 0.414 -1.548 1.313
C7 1.600 -1.837 0.787
F8 2.352 -2.782 1.386
H9 -0.909 1.820 -2.157
H10 -2.099 2.852 -1.186
H11 -1.432 1.704 0.868
H12 0.992 0.719 0.328
H13 -0.530 -0.479 -1.677
H14 0.049 -2.083 2.177
H15 2.047 -1.420 -0.098

C=C(/C=C/c1ccc(C)cc1)NC(C)=O:

Bonds of each atom but hydrogen, with their lengths:
C1: C2 1.346, H16 1.080, H17 1.075
C2: C1 1.346, C3 1.460, N12 1.403
C3: C2 1.460, C4 1.343, H18 1.083
C4: C3 1.343, C5 1.464, H19 1.086
C5: C4 1.464, C6 1.397, C11 1.399
C6: C5 1.397, C7 1.389, H20 1.082
C7: C6 1.389, C8 1.393, H21 1.082
C8: C7 1.393, C9 1.502, C10 1.397
C9: C8 1.502, H22 1.088, H23 1.089, H24 1.090
C10: C8 1.397, C11 1.386, H25 1.083
C11: C5 1.399, C10 1.386, H26 1.082
N12: C2 1.403, C13 1.373, H27 1.003
C13: N12 1.373, C14 1.512, O15 1.214
C14: C13 1.512, H28 1.083, H29 1.089, H30 1.089
O15: C13 1.214

C3=C4 E: C2 and C5 on opposite sides

atom x y z
C1 -2.962 -1.727 1.818
C2 -2.375 -1.056 0.810
C3 -0.946 -0.763 0.863
C4 -0.248 0.015 0.019
C5 1.189 0.288 0.088
C6 1.748 1.200 -0.811
C7 3.104 1.501 -0.783
C8 3.952 0.898 0.143
C9 5.424 1.198 0.157
C10 3.395 -0.016 1.040
C11 2.043 -0.319 1.015
N12 -3.050 -0.594 -0.330
C13 -4.399 -0.622 -0.583
C14 -4.765 -0.134 -1.966
O15 -5.228 -1.016 0.211
H16 -2.345 -2.031 2.650
H17 -4.014 -1.948 1.824
H18 -0.437 -1.238 1.692
H19 -0.756 0.531 -0.790
H20 1.109 1.684 -1.538
H21 3.507 2.216 -1.488
H22 5.842 1.061 1.152
H23 5.618 2.222 -0.158
H24 5.961 0.536 -0.523
H25 4.033 -0.498 1.770
H26 1.654 -1.037 1.725
H27 -2.470 -0.276 -1.084
H28 -5.820 0.112 -1.975
H29 -4.182 0.738 -2.260
H30 -4.582 -0.929 -2.688